Computed enthalpies of isomers (gas phase, 298.15 K, from a machine-learned potential, ±1 kJ/mol)

C11H22N2:

isomer	enthalpy above the lowest of these (kJ/mol)
C=C([C@H](C)CNC)[C@@]1(C)CCCN1	0.0
C=C([C@H](C)CNC)[C@]1(C)CCCN1	3.0

C8H16N2:

isomer	enthalpy above the lowest of these (kJ/mol)
CN1CC[C@H]2NCCC[C@H]21	0.0
CN1CC[C@H]2NCCC[C@@H]21	6.8

C9H11NO3Si:

isomer	enthalpy above the lowest of these (kJ/mol)
O=[N+]([O-])c1ccc(CO/C=C/[SiH3])cc1	0.0
O=[N+]([O-])c1ccc(CO/C=C\[SiH3])cc1	6.8